Electron affinities of radicals, computed (isolated molecules, 298.15 K, machine-learned potential, ±2 kJ/mol)

{"radical": "CN(C)CNC(=O)[C](N)C(C)(C)C", "anion": "CN(C)CNC(=O)[C-](N)C(C)(C)C", "electron_affinity_kj_per_mol": 107}
{"radical": "CN(C)C[N]C(=O)C(N)C(C)(C)C", "anion": "CN(C)C[N-]C(=O)C(N)C(C)(C)C", "electron_affinity_kj_per_mol": 299}
{"radical": "[O]P(=O)(O)Oc1cccc(Oc2ccccc2)c1", "anion": "O=P([O-])(O)Oc1cccc(Oc2ccccc2)c1", "electron_affinity_kj_per_mol": 460}